# Enthalpies of isomers, computed (gas phase, 298.15 K)

## C4H7NO2S (±0.8 kJ/mol)

isomer: enthalpy above the lowest of these (kJ/mol)
NCC(=O)/C=C(\O)S: 0
NCC(=O)/C=C(/O)S: 26

## C10H17NO3 (±3 kJ/mol)

CC(=O)NC(=O)CCC(=O)C(C)(C)C: 0
O=C(O)[C@H]1C[C@H]2CC[C@H](NO)CC[C@H]21: 250

## C12H15NO (±1 kJ/mol)

CC[C@H]1CC[C@H](c2ccncc2)C1=O: 0
CC[C@H]1CC[C@@H](c2ccncc2)C1=O: 2

## C6H5ClN2O2 (±2 kJ/mol)

CC(=O)c1cc(O)nc(Cl)n1: 0
CC(=O)Oc1nccc(Cl)n1: 9
CC(=O)Oc1ccc(Cl)nn1: 117

## C6H11NO (±0.8 kJ/mol)

C=CCN(C)/C=C\O: 0
C=CCN(C)/C=C/O: 17

## C11H14O3 (±1 kJ/mol)

C=C/C=C(\CC(C)=O)C(=O)CC(C)=O: 0
C=C/C=C(/CC(C)=O)C(=O)CC(C)=O: 11

## C13H16N2O2 (±1.1 kJ/mol)

CC(=O)N[C@H](c1ccccc1)[C@H]1C[C@@H]1/C=N\O: 0
CC(=O)N[C@H](c1ccccc1)[C@H]1C[C@H]1/C=N\O: 4
CC(=O)N[C@H](c1ccccc1)[C@H]1C[C@@H]1/C=N/O: 5
CC(=O)N[C@H](c1ccccc1)[C@H]1C[C@H]1/C=N/O: 8

## C6H10N2O3 (±0.9 kJ/mol)

CC(=O)[C@H]1NCC[C@@H]1[N+](=O)[O-]: 0
CC(=O)[C@H]1NCC[C@H]1[N+](=O)[O-]: 7